Calculated tautomers (gas phase, 298.15 K, ±3 kJ/mol)

| tautomer A | tautomer B | ΔH (A to B) (kJ/mol) | ΔG (A to B) (kJ/mol) | B at equilibrium (%) |
| --- | --- | --- | --- | --- |
| C=C(O)C1CCC(c2cccs2)C1 | CC(=O)C1CCC(c2cccs2)C1 | -49 | -51 | >99 |
| CC(O)=C1CCC(c2cccs2)C1 | CC(=O)C1CCC(c2cccs2)C1 | -37 | -38 | >99 |
| OC1=CC(Cc2ccccc2)CCN1C1CC1 | O=C1CC(Cc2ccccc2)CCN1C1CC1 | -94 | -94 | >99 |
| CSc1nc(=NC(C)=O)cc(C(C)(C)C)[nH]1 | CSc1nc(NC(C)=O)cc(C(C)(C)C)n1 | -86 | -84 | >99 |
| CSc1nc(N=C(C)O)cc(C(C)(C)C)n1 | CSc1nc(NC(C)=O)cc(C(C)(C)C)n1 | -25 | -29 | >99 |
| C=C(O)N=c1cc(C(C)(C)C)[nH]c(SC)n1 | CSc1nc(NC(C)=O)cc(C(C)(C)C)n1 | -147 | -150 | >99 |
| C=C(O)N=c1cc(C(C)(C)C)nc(SC)[nH]1 | CSc1nc(NC(C)=O)cc(C(C)(C)C)n1 | -135 | -138 | >99 |